## Conformers, calculated (isolated molecules, atoms numbered as in the SMILES, hydrogens last, machine-learned potential, ±0.4 kJ/mol)

### CCO[C@@]1(O)[C@@H](F)[C@@H](CCc2nnco2)[C@@H]1OC[Si](C)(C)C

| conformer | shape | relative energy (kJ/mol) |
| --- | --- | --- |
| 1 | C1-C2-O3-C4 -173°; C2-O3-C4-O5 -61°; O3-C4-O5-H28 -104°; C6-C8-C9-C10 169°; C8-C9-C10-C11 63°; hydrogen bond O5-H···O17 2.10 Å | 0.00 |
| 2 | C1-C2-O3-C4 -176°; C2-O3-C4-O5 -61°; O3-C4-O5-H28 -102°; C6-C8-C9-C10 -68°; C8-C9-C10-C11 -180°; hydrogen bond O5-H···O17 2.11 Å | 4.44 |
| 3 | C1-C2-O3-C4 102°; C2-O3-C4-O5 -61°; O3-C4-O5-H28 -102°; C6-C8-C9-C10 170°; C8-C9-C10-C11 62°; hydrogen bond O5-H···O17 2.12 Å | 4.98 |
| 4 | C1-C2-O3-C4 -179°; C2-O3-C4-O5 -60°; O3-C4-O5-H28 -90°; C6-C8-C9-C10 74°; C8-C9-C10-C11 -179°; hydrogen bond O5-H···O17 2.15 Å | 14.55 |

### CCO[C@@]1(O)[C@H](F)[C@@H](CCc2nnco2)[C@H]1OC[Si](C)(C)C

| conformer | shape | relative energy (kJ/mol) |
| --- | --- | --- |
| 1 | C1-C2-O3-C4 164°; C2-O3-C4-O5 62°; O3-C4-O5-H28 77°; C6-C8-C9-C10 42°; C8-C9-C10-C11 163° | 0.00 |
| 2 | C1-C2-O3-C4 -175°; C2-O3-C4-O5 -66°; O3-C4-O5-H28 103°; C6-C8-C9-C10 -71°; C8-C9-C10-C11 -68° | 2.25 |
| 3 | C1-C2-O3-C4 -106°; C2-O3-C4-O5 47°; O3-C4-O5-H28 83°; C6-C8-C9-C10 -64°; C8-C9-C10-C11 -67° | 5.61 |
| 4 | C1-C2-O3-C4 145°; C2-O3-C4-O5 55°; O3-C4-O5-H28 71°; C6-C8-C9-C10 -82°; C8-C9-C10-C11 -67° | 10.83 |
| 5 | C1-C2-O3-C4 -87°; C2-O3-C4-O5 -63°; O3-C4-O5-H28 -59°; C6-C8-C9-C10 -69°; C8-C9-C10-C11 178° | 12.10 |

### CCO[C@@]1(O)C[C@@H](/N=C/c2nccs2)CCS1

| conformer | shape | relative energy (kJ/mol) |
| --- | --- | --- |
| 1 | C1-C2-O3-C4 164°; C2-O3-C4-O5 -65°; O3-C4-O5-H23 -62°; C6-C7-N8-C9 -120°; N8-C9-C10-N11 180°; O3 on C4 equatorial; O5 on C4 axial; N8 on C7 equatorial | 0.00 |
| 2 | C1-C2-O3-C4 173°; C2-O3-C4-O5 53°; O3-C4-O5-H23 -82°; C6-C7-N8-C9 -121°; N8-C9-C10-N11 179°; O3 on C4 equatorial; O5 on C4 axial; N8 on C7 equatorial | 0.52 |
| 3 | C1-C2-O3-C4 -164°; C2-O3-C4-O5 -170°; O3-C4-O5-H23 -55°; C6-C7-N8-C9 -116°; N8-C9-C10-N11 -178°; O3 on C4 equatorial; O5 on C4 axial; N8 on C7 equatorial | 2.00 |
| 4 | C1-C2-O3-C4 -174°; C2-O3-C4-O5 61°; O3-C4-O5-H23 55°; C6-C7-N8-C9 -99°; N8-C9-C10-N11 178°; O3 on C4 axial; O5 on C4 equatorial; N8 on C7 axial | 10.87 |

### CCO[C@@]1(O)C[C@@H](/N=C\c2nccs2)CCS1

| conformer | shape | relative energy (kJ/mol) |
| --- | --- | --- |
| 1 | C1-C2-O3-C4 179°; C2-O3-C4-O5 56°; O3-C4-O5-H23 -84°; C6-C7-N8-C9 -92°; N8-C9-C10-N11 -175°; O3 on C4 equatorial; O5 on C4 axial; N8 on C7 equatorial | 0.00 |
| 2 | C1-C2-O3-C4 -168°; C2-O3-C4-O5 61°; O3-C4-O5-H23 68°; C6-C7-N8-C9 -151°; N8-C9-C10-N11 -10°; O3 on C4 equatorial; O5 on C4 axial; N8 on C7 equatorial | 5.41 |
| 3 | C1-C2-O3-C4 -104°; C2-O3-C4-O5 53°; O3-C4-O5-H23 -86°; C6-C7-N8-C9 -151°; N8-C9-C10-N11 -12°; O3 on C4 equatorial; O5 on C4 axial; N8 on C7 equatorial | 6.14 |
| 4 | C1-C2-O3-C4 -103°; C2-O3-C4-O5 54°; O3-C4-O5-H23 -83°; C6-C7-N8-C9 -149°; N8-C9-C10-N11 179°; O3 on C4 equatorial; O5 on C4 axial; N8 on C7 equatorial | 7.28 |

### CCO[C@@]1(O)C[C@H](/N=C\c2nccs2)CCS1

| conformer | shape | relative energy (kJ/mol) |
| --- | --- | --- |
| 1 | C1-C2-O3-C4 -107°; C2-O3-C4-O5 49°; O3-C4-O5-H23 156°; C6-C7-N8-C9 100°; N8-C9-C10-N11 -12°; O3 on C4 equatorial; O5 on C4 axial; N8 on C7 axial; hydrogen bond O5-H···N8 1.91 Å | 0.00 |
| 2 | C1-C2-O3-C4 179°; C2-O3-C4-O5 -51°; O3-C4-O5-H23 150°; C6-C7-N8-C9 150°; N8-C9-C10-N11 7°; O3 on C4 equatorial; O5 on C4 axial; N8 on C7 axial; hydrogen bond O5-H···N8 1.88 Å | 0.25 |
| 3 | C1-C2-O3-C4 164°; C2-O3-C4-O5 -64°; O3-C4-O5-H23 -66°; C6-C7-N8-C9 80°; N8-C9-C10-N11 -3°; O3 on C4 equatorial; O5 on C4 axial; N8 on C7 axial | 6.67 |
| 4 | C1-C2-O3-C4 169°; C2-O3-C4-O5 55°; O3-C4-O5-H23 -162°; C6-C7-N8-C9 91°; N8-C9-C10-N11 179° | 9.98 |
| 5 | C1-C2-O3-C4 174°; C2-O3-C4-O5 58°; O3-C4-O5-H23 54°; C6-C7-N8-C9 89°; N8-C9-C10-N11 -14° | 14.97 |

### CCO[C@@]1(O)C[C@@H]1C(=O)C[P@@](CC#N)c1ncns1

| conformer | shape | relative energy (kJ/mol) |
| --- | --- | --- |
| 1 | C1-C2-O3-C4 179°; C2-O3-C4-O5 -65°; O3-C4-O5-H25 -68°; C6-C7-C8-O9 154°; C7-C8-C10-P11 -169°; hydrogen bond O5-H···N14 2.03 Å | 0.00 |
| 2 | C1-C2-O3-C4 -173°; C2-O3-C4-O5 61°; O3-C4-O5-H25 -170°; C6-C7-C8-O9 -34°; C7-C8-C10-P11 103°; hydrogen bond O5-H···O9 1.89 Å | 2.58 |
| 3 | C1-C2-O3-C4 -179°; C2-O3-C4-O5 -68°; O3-C4-O5-H25 -171°; C6-C7-C8-O9 -24°; C7-C8-C10-P11 90°; hydrogen bond O5-H···O9 1.97 Å | 3.28 |
| 4 | C1-C2-O3-C4 100°; C2-O3-C4-O5 -64°; O3-C4-O5-H25 -63°; C6-C7-C8-O9 -6°; C7-C8-C10-P11 160°; hydrogen bond O5-H···N14 2.11 Å | 9.59 |
| 5 | C1-C2-O3-C4 -180°; C2-O3-C4-O5 -68°; O3-C4-O5-H25 -167°; C6-C7-C8-O9 -32°; C7-C8-C10-P11 -120°; hydrogen bond O5-H···O9 1.93 Å | 11.25 |